Distorted molecules: computed positions (pm) and forces (nN, ±0.014); atoms in the order of the SMILES, hydrogens last

**C[S@](=O)/N=C/C=C/CF**

Energy above the relaxed shape: 1048 zJ

| atom | x (pm) | y (pm) | z (pm) | Fx (nN) | Fy (nN) | Fz (nN) |
| --- | --- | --- | --- | --- | --- | --- |
| C1 | -347.9 | 14.6 | -95.8 | -4.005 | 8.290 | 9.271 |
| S2 | -279.8 | -40.3 | 102.1 | 5.682 | 4.909 | -3.349 |
| O3 | -239.5 | 81.4 | 188.8 | -2.841 | -3.546 | -2.548 |
| N4 | -131.7 | -71.4 | 1.7 | 6.132 | 1.790 | 4.762 |
| C5 | -13.9 | -2.3 | 51.7 | -8.781 | -12.324 | -9.039 |
| C6 | 110.3 | -46.7 | -1.3 | -14.242 | -10.302 | -11.023 |
| C7 | 214.9 | 1.4 | 26.5 | 18.147 | 15.801 | 11.345 |
| C8 | 362.1 | 0.1 | -22.1 | -9.466 | -2.804 | 10.795 |
| F9 | 358.6 | -82.3 | -112.4 | 1.141 | -11.703 | -13.186 |
| H10 | -453.7 | 60.0 | -33.3 | 4.003 | -2.169 | -4.223 |
| H11 | -366.7 | -67.4 | -158.5 | 0.277 | -1.346 | -1.242 |
| H12 | -289.4 | 114.8 | -116.6 | -1.380 | -4.264 | -0.074 |
| H13 | -40.2 | 67.6 | 112.8 | -0.638 | 6.946 | 6.700 |
| H14 | 119.2 | -117.1 | -93.7 | -1.951 | 1.231 | 2.662 |
| H15 | 199.1 | 78.0 | 113.4 | 1.447 | -1.426 | -1.851 |
| H16 | 413.5 | -44.4 | 55.8 | 2.824 | 0.181 | 3.383 |
| H17 | 395.3 | 79.5 | -62.6 | 3.653 | 10.737 | -2.386 |

**CCC(CC(C)=O)(OC)OC**

Energy above the relaxed shape: 184 zJ

| atom | x (pm) | y (pm) | z (pm) | Fx (nN) | Fy (nN) | Fz (nN) |
| --- | --- | --- | --- | --- | --- | --- |
| C1 | 242.8 | -118.1 | -11.0 | 0.402 | 2.481 | -3.111 |
| C2 | 102.5 | -104.7 | -66.1 | 1.478 | -2.441 | -7.347 |
| C3 | 27.5 | 15.8 | -35.2 | -3.351 | 0.040 | 5.561 |
| C4 | 12.8 | 27.1 | 120.4 | -4.069 | 1.048 | -0.529 |
| C5 | -58.0 | -94.1 | 179.8 | -3.868 | 3.976 | -1.261 |
| C6 | -209.7 | -77.8 | 201.0 | 1.435 | 3.491 | -0.184 |
| O7 | -3.3 | -193.3 | 211.2 | 2.752 | -3.885 | 1.187 |
| O8 | 89.6 | 122.7 | -84.0 | 4.209 | 3.067 | -2.804 |
| C9 | 44.6 | 253.5 | -58.9 | -1.079 | 1.137 | 1.235 |
| O10 | -106.8 | 7.9 | -77.5 | -0.811 | 0.133 | -1.678 |
| C11 | -124.2 | 7.4 | -220.0 | 0.340 | -5.444 | 0.195 |
| H12 | 301.7 | -22.4 | -34.9 | -1.306 | -2.254 | 1.315 |
| H13 | 232.7 | -144.0 | 89.8 | 0.778 | -0.050 | 2.717 |
| H14 | 291.7 | -199.0 | -63.4 | 0.329 | -0.350 | -0.025 |
| H15 | 40.5 | -192.5 | -50.6 | 0.042 | -0.073 | 0.897 |
| H16 | 109.7 | -105.7 | -185.0 | 0.087 | 0.216 | 3.399 |
| H17 | 106.4 | 39.3 | 165.4 | 2.419 | 0.200 | 0.929 |
| H18 | -52.4 | 116.4 | 145.5 | 1.374 | -1.416 | -0.703 |
| H19 | -220.2 | -6.9 | 285.8 | 0.118 | 0.197 | -0.969 |
| H20 | -261.0 | -34.7 | 111.6 | 0.686 | -0.869 | 1.311 |
| H21 | -251.1 | -164.3 | 241.7 | -1.123 | -2.730 | -0.041 |
| H22 | 86.8 | 327.3 | -131.4 | -0.394 | -1.744 | 0.630 |
| H23 | -64.1 | 249.4 | -66.3 | -0.158 | 0.840 | -0.152 |
| H24 | 69.1 | 291.5 | 43.8 | 0.028 | -0.868 | -1.199 |
| H25 | -111.1 | -101.9 | -264.2 | -0.386 | 3.051 | 1.543 |
| H26 | -227.2 | 32.7 | -238.3 | -0.086 | 0.870 | -0.293 |
| H27 | -48.2 | 64.7 | -268.1 | 0.152 | 1.375 | -0.620 |